# Electron affinities of radicals, calculated (isolated molecules, 298.15 K, ±0.6 kcal/mol)

radical: anion | electron affinity (kcal/mol)
CCc1ccnc([NH])c1: CCc1ccnc([NH-])c1 | 45.8
[CH2]C(=O)NCN=[N+]=[N-]: [CH2-]C(=O)NCN=[N+]=[N-] | 43.5
CC(=O)[N]CN=[N+]=[N-]: CC(=O)[N-]CN=[N+]=[N-] | 74.0
[NH]CCC(=O)C=CCCO: [NH-]CCC(=O)C=CCCO | 28.7
NC[CH]C(=O)C=CCCO: NC[CH-]C(=O)C=CCCO | 58.9
NCCC(=O)C=CCC[O]: NCCC(=O)C=CCC[O-] | 55.1
C=CC(=C)C(=O)[C]1CNC1CC(=O)c1ccncc1: C=CC(=C)C(=O)[C-]1CNC1CC(=O)c1ccncc1 | 56.6
C=CC(=C)C(=O)C1C[N]C1CC(=O)c1ccncc1: C=CC(=C)C(=O)C1C[N-]C1CC(=O)c1ccncc1 | 36.9
C=CC(=C)C(=O)C1CNC1[CH]C(=O)c1ccncc1: C=CC(=C)C(=O)C1CNC1[CH-]C(=O)c1ccncc1 | 63.7
[NH]Cc1cccc(NC(=O)CC=O)c1: [NH-]Cc1cccc(NC(=O)CC=O)c1 | 27.2
NCc1cccc([N]C(=O)CC=O)c1: NCc1cccc([N-]C(=O)CC=O)c1 | 72.5
NCc1cccc(NC(=O)[CH]C=O)c1: NCc1cccc(NC(=O)[CH-]C=O)c1 | 75.2
O=[N+]([O-])c1ccc(C(Br)CC[S])cc1: O=[N+]([O-])c1ccc(C(Br)CC[S-])cc1 | 64.0